# Conformers of OCC[C@@H]1CSC[C@H]([C@@H](O)c2ccccc2)C1, computed (gas phase, atoms numbered as in the SMILES, hydrogens last, ±0.4 kJ/mol)

| conformer | shape | energy above the lowest (kJ/mol) |
| --- | --- | --- |
| 1 | H18-O1-C2-C3 62°; O1-C2-C3-C4 56°; C2-C3-C4-C5 -174°; C7-C8-C9-O10 58°; C8-C9-O10-H30 172°; C3 on C4 equatorial; C9 on C8 equatorial | 0.0 |
| 2 | H18-O1-C2-C3 60°; O1-C2-C3-C4 -177°; C2-C3-C4-C5 -65°; C7-C8-C9-O10 173°; C8-C9-O10-H30 178°; C3 on C4 equatorial; C9 on C8 equatorial | 5.1 |
| 3 | H18-O1-C2-C3 64°; O1-C2-C3-C4 74°; C2-C3-C4-C5 -64°; C7-C8-C9-O10 173°; C8-C9-O10-H30 178°; C3 on C4 equatorial; C9 on C8 equatorial | 6.3 |
| 4 | H18-O1-C2-C3 -174°; O1-C2-C3-C4 -76°; C2-C3-C4-C5 -168°; C7-C8-C9-O10 -61°; C8-C9-O10-H30 -177°; C3 on C4 equatorial; C9 on C8 equatorial | 7.0 |
| 5 | H18-O1-C2-C3 -177°; O1-C2-C3-C4 57°; C2-C3-C4-C5 -175°; C7-C8-C9-O10 60°; C8-C9-O10-H30 -65°; C3 on C4 equatorial; C9 on C8 equatorial | 7.2 |